**Reaction energies (calculated, isolated molecules, 298.15 K, machine-learned potential, ±4 kJ/mol)**

reaction	type	ΔH (kJ/mol)
Oc1ccc2cccc(-c3ccccc3)c2c1 + chlorine, ClCl ⇌ Oc1cc2c(-c3ccccc3)cccc2cc1Cl + hydrogen chloride, Cl	chlorination of the aromatic ring	-122.6
Oc1ccc2cccc(-c3ccccc3)c2c1 + nitric acid, O[N+](=O)[O-] ⇌ O=[N+]([O-])c1ccc(-c2ccccc2)c2cc(O)ccc12 + water, O	nitration of the aromatic ring with nitric acid	-113.5
Oc1ccc2cccc(-c3ccccc3)c2c1 + chlorine, ClCl ⇌ Oc1ccc2cccc(-c3ccc(Cl)cc3)c2c1 + hydrogen chloride, Cl	chlorination of the aromatic ring	-123.1
Oc1ccc2cccc(-c3ccccc3)c2c1 + nitric acid, O[N+](=O)[O-] ⇌ O=[N+]([O-])c1c(O)ccc2cccc(-c3ccccc3)c12 + water, O	nitration of the aromatic ring with nitric acid	-108.5